Calculated isomers of C14H25NO5S3 (isolated molecules, 298.15 K, from a machine-learned potential, ±0.3 kcal/mol)

isomer                                                             ΔH relative to the lowest isomer listed (kcal/mol)
CCO[C@@H]1[C@H](SC)[C@@H](S(C)(=O)=O)[C@@]2(SC)C[C@@]12OCCC(N)=O   0.0
CCO[C@@H]1[C@@H](SC)[C@@H](S(C)(=O)=O)[C@@]2(SC)C[C@@]12OCCC(N)=O  1.3